Conformers of CC#CN(C(=O)O)c1cccs1 (computed, gas phase, atoms numbered as in the SMILES, hydrogens last, from a machine-learned potential, ±0.004 eV):

conformer,shape,relative energy (eV)
1,C3-N4-C5-O6 -180°; N4-C5-O7-H16 -180°; C3-N4-C8-C9 0°,0.000
2,C3-N4-C5-O6 -180°; N4-C5-O7-H16 -180°; C3-N4-C8-C9 -180°,0.037
3,C3-N4-C5-O6 -180°; N4-C5-O7-H16 0°; C3-N4-C8-C9 -1°,0.067
4,C3-N4-C5-O6 -180°; N4-C5-O7-H16 0°; C3-N4-C8-C9 -180°,0.109
5,C3-N4-C5-O6 -2°; N4-C5-O7-H16 179°; C3-N4-C8-C9 -17°,0.130

19
CC#CN(C(=O)O)c1cccs1 conformer 1, 0.000 eV
C 2.421 -2.026 1.746
C 1.668 -0.968 1.079
C 1.067 -0.084 0.529
N 0.341 0.878 -0.101
C 0.835 2.156 -0.245
O 0.240 3.052 -0.789
O 2.056 2.274 0.296
C -0.936 0.522 -0.599
C -1.482 -0.727 -0.494
C -2.775 -0.789 -1.080
C -3.166 0.404 -1.608
S -1.981 1.630 -1.409
H 3.375 -2.192 1.251
H 2.611 -1.770 2.787
H 1.860 -2.958 1.723
H 2.311 3.191 0.147
H -0.977 -1.551 -0.017
H -3.379 -1.683 -1.105
H -4.088 0.641 -2.111

19
CC#CN(C(=O)O)c1cccs1 conformer 2, 0.037 eV
C -0.427 3.635 0.876
C -0.080 2.221 0.790
C 0.213 1.055 0.728
N 0.489 -0.268 0.576
C 1.313 -0.921 1.473
O 1.615 -2.084 1.415
O 1.740 -0.077 2.428
C -0.097 -0.946 -0.521
C 0.010 -2.254 -0.903
C -0.751 -2.514 -2.078
C -1.403 -1.416 -2.550
S -1.112 -0.033 -1.579
H -1.077 3.907 0.047
H -0.951 3.850 1.804
H 0.465 4.257 0.827
H 2.303 -0.610 3.000
H 0.597 -2.982 -0.374
H -0.804 -3.485 -2.547
H -2.041 -1.334 -3.413

19
CC#CN(C(=O)O)c1cccs1 conformer 3, 0.067 eV
C 0.115 -2.779 2.241
C 0.133 -1.463 1.610
C 0.146 -0.384 1.070
N 0.167 0.841 0.495
C 0.408 1.977 1.275
O 0.432 3.082 0.813
O 0.609 1.730 2.573
C -0.064 0.930 -0.899
C -0.297 -0.146 -1.710
C -0.497 0.247 -3.061
C -0.409 1.596 -3.229
S -0.082 2.422 -1.761
H 1.069 -2.997 2.717
H -0.672 -2.844 2.989
H -0.069 -3.543 1.488
H 0.549 0.780 2.743
H -0.325 -1.162 -1.351
H -0.695 -0.447 -3.863
H -0.517 2.162 -4.138

19
CC#CN(C(=O)O)c1cccs1 conformer 4, 0.109 eV
C 2.970 -1.317 -1.826
C 1.726 -1.106 -1.093
C 0.705 -0.898 -0.486
N -0.444 -0.674 0.197
C -1.258 -1.759 0.563
O -2.285 -1.639 1.164
O -0.784 -2.951 0.181
C -0.787 0.663 0.514
C -1.871 1.154 1.186
C -1.820 2.575 1.280
C -0.720 3.116 0.689
S 0.289 1.911 -0.001
H 2.780 -1.748 -2.806
H 3.641 -1.974 -1.277
H 3.472 -0.361 -1.966
H 0.054 -2.843 -0.290
H -2.653 0.536 1.585
H -2.579 3.163 1.772
H -0.436 4.151 0.615